Relaxed molecules: calculated positions (Å); atoms in the order of the SMILES, hydrogens last

# OCC[C@H]1CC[C@@H](S)CC1

atom x y z
O1 2.176 2.183 1.445
C2 2.592 0.834 1.262
C3 1.991 0.329 -0.031
C4 0.469 0.411 -0.103
C5 -0.015 -0.053 -1.474
C6 -1.532 0.020 -1.597
C7 -2.242 -0.763 -0.496
S8 -2.009 -2.571 -0.652
C9 -1.732 -0.338 0.879
C10 -0.212 -0.407 0.992
H11 2.584 2.521 2.242
H12 2.264 0.218 2.104
H13 3.681 0.773 1.207
H14 2.416 0.906 -0.856
H15 2.305 -0.710 -0.172
H16 0.182 1.459 0.031
H17 0.446 0.558 -2.254
H18 0.312 -1.083 -1.638
H19 -1.850 1.065 -1.515
H20 -1.856 -0.336 -2.576
H21 -3.316 -0.584 -0.548
H22 -2.603 -2.694 -1.845
H23 -2.204 -0.943 1.655
H24 -2.051 0.696 1.041
H25 0.121 -1.448 0.921
H26 0.083 -0.044 1.978

# CC(=O)NCC=C=O

atom x y z
C1 -1.320 2.075 0.603
C2 -0.232 1.258 -0.045
O3 0.215 1.525 -1.147
N4 0.237 0.204 0.679
C5 1.175 -0.720 0.071
C6 0.556 -1.593 -0.990
C7 0.384 -2.881 -0.807
O8 0.250 -4.024 -0.629
H9 -1.020 3.119 0.593
H10 -1.531 1.770 1.626
H11 -2.224 1.981 0.005
H12 -0.290 -0.099 1.478
H13 1.612 -1.327 0.861
H14 1.967 -0.126 -0.378
H15 0.221 -1.160 -1.920